Bonds broken and formed (calculated, isolated molecules, 298.15 K, bond dissociation enthalpies in kJ/mol, from a machine-learned potential, ±2 kJ/mol)

C=CNC(C=C)COC + CCl (chloromethane) -> C=CC(C)COC + C=CNCl: ΔH 94 kJ/mol
  broken: C-N in C=CNC(C=C)COC 250, C-Cl in CCl (chloromethane) 350
  formed: C-C in C=CC(C)COC 318, N-Cl in C=CNCl 188